Computed isomers (gas phase, 298.15 K):

C6H12N2O3 (±0.5 kcal/mol)

isomer: enthalpy above the lowest of these (kcal/mol)
COCNC(=O)NCC(C)=O: 18.5
COC(=O)CNCNC(C)=O: 11.7
CC(=O)CCNC(=O)[C@@H](N)O: 6.7
C[C@@H](CC(N)=O)OC(=O)CN: 0.0

C5H9FOS (±0.18 kcal/mol)

C=C[C@@H](CF)[S@@](C)=O: 0.0
C=C[C@@H](CF)[S@](C)=O: 0.0

C7H11NO (±0.19 kcal/mol)

C#C[C@@H](O)/C=C\N(C)C: 3.9
C#C[C@@H](O)/C=C/N(C)C: 0.0

C12H15BrN4O5 (±0.3 kcal/mol)

CC(=O)NCC(=O)n1nncc1C(=O)O[C@@H]1CC[C@@H](Br)OC1: 0.7
CC(=O)NCC(=O)n1nncc1C(=O)O[C@@H]1CC[C@H](Br)OC1: 0.0

C9H13BN2O6 (±0.3 kcal/mol)

Nc1cc(NC(=O)[C@@H]2COCO[C@H]2B(O)O)co1: 6.9
Nc1cc(NC(=O)[C@@H]2COCO[C@@H]2B(O)O)co1: 0.0

C8H8O3S (±0.2 kcal/mol)

CC(=O)O[C@@H]1O[C@@H]1c1cccs1: 0.3
CC(=O)O[C@@H]1O[C@H]1c1cccs1: 0.0

C6H9NO5S (±0.6 kcal/mol)

CS(=O)(=O)COC(=O)OCCC#N: 13.8
COC(=O)[C@@H]1OCS[C@@]1(N)C(=O)O: 0.0

C12H14O3 (±0.2 kcal/mol)

COC(=O)/C=C(/C)c1ccc(OC)cc1: 2.6
COC(=O)/C=C(\C)c1ccc(OC)cc1: 0.0